**Computed bonds broken and formed (gas phase, 298.15 K, bond dissociation enthalpies in kJ/mol, ±2 kJ/mol)**

CC(C)CC(CCl)C(=O)O + Br -> CC(C)CBr + O=C(O)CCCl; broken C-C in CC(C)CC(CCl)C(=O)O 352, Br-H in Br 365; formed C-Br in CC(C)CBr 300, C-H in O=C(O)CCCl 399; ΔH 717 - 699 = 18 kJ/mol

CC(C)CCC(=O)O + BrBr -> CC(C)(Br)CCC(=O)O + Br; broken C-H in CC(C)CCC(=O)O 406, Br-Br in BrBr 192; formed C-Br in CC(C)(Br)CCC(=O)O 298, H-Br in Br 365; ΔH 598 - 663 = -65 kJ/mol

CC(CC(=O)O)C(=O)O + Br -> O=C(O)Br + CC(C)C(=O)O; broken C-C in CC(CC(=O)O)C(=O)O 394, Br-H in Br 365; formed C-Br in O=C(O)Br 288, C-H in CC(C)C(=O)O 427; ΔH 759 - 715 = 44 kJ/mol

CC(CN)C(=O)O + F -> CC(F)CN + O=CO; broken C-C in CC(CN)C(=O)O 391, F-H in F 570; formed C-F in CC(F)CN 486, C-H in O=CO 412; ΔH 961 - 898 = 63 kJ/mol

CC(Cl)C(=O)O + S -> CC(S)C(=O)O + Cl; broken C-Cl in CC(Cl)C(=O)O 310, S-H in S 380; formed C-S in CC(S)C(=O)O 276, Cl-H in Cl 431; ΔH 690 - 707 = -17 kJ/mol

CC(Oc1ccccc1)C(=O)O + O -> CC(O)C(=O)O + Oc1ccccc1; broken C-O in CC(Oc1ccccc1)C(=O)O 244, O-H in O 496; formed C-O in CC(O)C(=O)O 372, O-H in Oc1ccccc1 367; ΔH 740 - 739 = 1 kJ/mol